## Dissociation curves, calculated (gas phase, molecules kept rigid in the shapes that they have in contact, zero with the same shapes far apart, machine-learned potential, ±0.4 kJ/mol)

### N#CCF and N, C···N

distance (Å)  interaction energy (kJ/mol)
2.62          -13
2.82          -20
3.02          -22
3.22          -21
3.42          -19
3.72          -16
4.02          -12
4.52          -8
5.02          -6
6.02          -3
7.02          -2
9.02          -1

### NC/C(O)=N/O and CC=O, H···O

distance (Å)  interaction energy (kJ/mol)
1.40          -7
1.60          -33
1.80          -38
2.00          -36
2.20          -30
2.50          -22
2.80          -16
3.30          -10
3.80          -6
4.80          -3
5.80          -1
7.80          -1

### CC(O)(O)CO and F, O···H

distance (Å)  interaction energy (kJ/mol)
1.25          -4
1.45          -43
1.65          -50
1.85          -46
2.05          -39
2.35          -27
2.65          -18
3.15          -9
3.65          -4
4.65          -1
5.65          0
7.65          0

### O=COCC[SiH3] and Fc1ccccc1, Si···C

distance (Å)  interaction energy (kJ/mol)
3.40          -8
3.60          -17
3.80          -19
4.00          -17
4.20          -15
4.50          -11
4.80          -8
5.30          -5
5.80          -3
6.80          -1
7.80          -1
9.80          0

### CSC#[N+][O-] and CBr, C···Br

distance (Å)  interaction energy (kJ/mol)
3.32          -11
3.52          -18
3.72          -19
3.92          -18
4.12          -16
4.42          -13
4.72          -10
5.22          -7
5.72          -5
6.72          -2
7.72          -1
9.72          -1

### O[C@@H](Cl)C1CC1 and N#Cc1ccccc1, H···N

distance (Å)  interaction energy (kJ/mol)
1.58          -16
1.78          -33
1.98          -36
2.18          -34
2.38          -30
2.68          -24
2.98          -19
3.48          -12
3.98          -8
4.98          -4
5.98          -2
7.98          -1